# Tautomers (calculated, isolated molecules, 298.15 K, ±0.4 kcal/mol)

tautomer A,tautomer B,ΔH (A to B) (kcal/mol),ΔG (A to B) (kcal/mol)
C1CC(C2CNN=N2)C1,C1CC(C2CN=NN2)C1,-0.4,-0.5